## Reaction thermochemistry, calculated (gas phase, 298.15 K, ±0.7 kcal/mol)

reaction: type | ΔH (kcal/mol) | ΔG (kcal/mol) | log10 K
- C=CCC(CC=O)B(O)O + methylamine (CN) = C=CCC(CC=NC)B(O)O + water (O): imine formation with methylamine | -7.3 | -5.6 | 4.1
- C=CCC(CC=O)B(O)O + hydrogen bromide (Br) = CC(Br)CC(CC=O)B(O)O: addition of hydrogen bromide to the C=C bond | -17.8 | -7.1 | 5.2
- C=CCC(CC=O)CC(C)=O + methanol (CO) = C=CCC(CC=O)CC(C)(O)OC: addition of methanol to the carbonyl group | -7.0 | 7.3 | -5.3
- C=CCC(CC=O)CC(C)=O + hydrogen chloride (Cl) = CC(=O)CC(CC=O)CC(C)Cl: addition of hydrogen chloride to the C=C bond | -17.5 | -6.1 | 4.5
- C=CCC(CC=O)COC + hydrogen bromide (Br) = COCC(CC=O)CC(C)Br: addition of hydrogen bromide to the C=C bond | -18.4 | -7.3 | 5.3
- C=CCC(CC=O)COC + hydrogen chloride (Cl) = COCC(CC=O)CC(C)Cl: addition of hydrogen chloride to the C=C bond | -15.5 | -4.3 | 3.1
- C=CCC(CC=O)c1ccc(F)cc1 + methane (C) = propene (C=CC) + CC(CC=O)c1ccc(F)cc1: exchange of groups with methane | 2.6 | 0.7 | -0.5
- C=CCC(CC=O)c1ccc(F)cc1 + water (O) = C=CCC(CC(O)O)c1ccc(F)cc1: hydration of the carbonyl group | -7.7 | 3.9 | -2.9
- C=CCCC(CC=O)C(=O)O + hydrogen bromide (Br) = CC(Br)CCC(CC=O)C(=O)O: addition of hydrogen bromide to the C=C bond | -20.0 | -9.1 | 6.7
- C=CCCC(CC=O)C(=O)O + hydrogen chloride (Cl) = CC(Cl)CCC(CC=O)C(=O)O: addition of hydrogen chloride to the C=C bond | -17.9 | -7.6 | 5.5
- CC#CC(CC=O)CC(N)=O + hydrogen ([H][H]) = CC=CC(CC=O)CC(N)=O: hydrogenation of the C#C bond to C=C | -37.8 | -27.7 | 20.3
- CC#CC(CC=O)CC(N)=O + hydrogen cyanide (C#N) = CC#CC(CC(N)=O)CC(O)C#N: addition of hydrogen cyanide to the carbonyl group | -14.5 | -3.4 | 2.5
- CC#CC(CC=O)CCC(=O)O + hydrogen peroxide (OO) = CC#CC(CCC(=O)O)CC(=O)O + water (O): oxidation of the C(=O)-H group with hydrogen peroxide | -88.2 | -86.8 | 63.6
- CC#CC(CC=O)CCC(=O)O = CC#CC(CC)CC=O + carbon dioxide (O=C=O): loss of carbon dioxide | -6.3 | -17.0 | 12.5
- CC#CCC(CC=O)C(C)(C)C + methane (C) = CC#CCCCC=O + neopentane (CC(C)(C)C): exchange of groups with methane | 0.3 | -1.2 | 0.9
- CC#CCC(CC=O)C(C)(C)C + hydrogen ([H][H]) = CC=CCC(CC=O)C(C)(C)C: hydrogenation of the C#C bond to C=C | -37.5 | -28.2 | 20.7